# Computed electron affinities of radicals (isolated molecules, 298.15 K, machine-learned potential, ±0.5 kcal/mol)

{"radical": "O=C(OCCO)[C](O)C1CC1", "anion": "O=C(OCCO)[C-](O)C1CC1", "electron_affinity_kcal_per_mol": 36.6}
{"radical": "O=C(OCCO)[C](O)Br", "anion": "O=C(OCCO)[C-](O)Br", "electron_affinity_kcal_per_mol": 48.4}
{"radical": "[O]CCOC(=O)C(O)C1CC1", "anion": "O=C(OCC[O-])C(O)C1CC1", "electron_affinity_kcal_per_mol": 55.3}
{"radical": "[O]CCOC(=O)C(O)Br", "anion": "O=C(OCC[O-])C(O)Br", "electron_affinity_kcal_per_mol": 56.6}
{"radical": "[O]C(C(=O)OCCO)C1CC1", "anion": "O=C(OCCO)C([O-])C1CC1", "electron_affinity_kcal_per_mol": 61.2}